Isomers of C12H17N3O (computed, gas phase, 298.15 K, ±3 kJ/mol)

isomer                                   enthalpy above the lowest of these (kJ/mol)
O=C(Nc1cccnn1)C1CCCCCC1                  124
O=C(N[C@@H]1CCCNCC1)c1ccccn1             58
c1cc(C[C@@H]2CC[C@@H]3OCC[C@@H]3C2)nnn1  264
CC(=O)NCN(C)/C=C/c1ccc(N)cc1             86
O=C(Nc1cccnc1)NC1CCCCC1                  0